## Geometry (computed, gas phase, Å, at the energy minimum)

### C[C@@H]([C@@H]1COSC1)[C@@H]1CCCCCCO1, C12H22O2S

37
C12H22O2S
H 3.8835 1.2953 0.4969
H 3.2450 1.7072 2.1164
S 4.1227 -1.4157 0.9822
H 1.7486 -1.9061 0.8066
H -0.2088 0.7784 -2.4569
C -2.8253 -1.6473 -0.5125
C 2.4123 -1.1288 0.4341
H -2.0084 -0.6659 2.0810
C -2.2382 0.5773 -1.7468
C 2.0389 0.2615 0.9885
H -0.8233 -2.3591 -0.1654
C -1.2200 -0.8597 1.3536
C -2.4784 -0.9355 -1.8266
H -1.6185 -1.4307 -2.2907
O -0.9908 0.3970 0.7393
H 0.4331 2.4263 1.5204
C 0.9690 2.4949 0.5747
C 3.3634 0.9136 1.3832
H -3.3112 -2.5895 -0.7732
H 2.3992 -1.1388 -0.6554
H -0.3320 -1.1850 1.9087
H 1.8000 1.1890 -0.9182
H -2.6028 1.0385 -2.6665
H 0.1449 -0.6410 -0.6266
C -1.6632 -1.9800 0.4226
C -0.0941 0.3919 -0.3643
H 0.3762 3.1069 -0.1015
H 1.4612 0.1263 1.9054
H 1.9086 3.0184 0.7448
H -0.7800 2.1100 -1.4706
C 1.2165 1.0997 0.0069
O 4.1435 -0.0973 2.0081
C -0.7907 1.0234 -1.5636
H -2.8391 0.9880 -0.9347
H -1.9546 -2.8045 1.0786
H -3.5712 -1.0564 0.0271
H -3.3161 -1.1021 -2.5058

Rotational constants (GHz): 0.972, 0.296, 0.262

### C[C@@H]([C@H]1COSC1)[C@@H]1CCCCCCO1, C12H22O2S

37
C12H22O2S
C -0.6900 -0.8876 -1.2414
H -1.5225 -2.2665 0.1938
H 3.2806 -0.5996 2.7459
C -1.5968 1.4158 -1.9230
H -2.4106 0.1179 -0.4403
C 1.9545 1.0615 2.6667
H 1.4157 -2.0349 0.2062
C -2.9341 -0.5597 -2.4147
C 0.3122 -0.2676 -0.2557
H 2.8363 1.7043 2.7278
H -1.0929 1.6738 1.0594
C 2.7199 -0.4046 0.6724
H -0.9199 1.3641 -2.7847
H 0.5306 0.7520 -0.5893
H -3.7250 -1.1145 -1.9175
H -1.8437 -2.7097 -1.4862
O -0.2837 -0.2312 1.0389
H 1.5759 0.9647 3.6874
C -0.4001 1.0495 1.6363
C 2.3945 -0.3211 2.1730
H -0.8584 0.8624 2.6080
H 1.3391 2.0285 0.8403
H 0.6820 2.7463 2.2828
H -0.1892 -0.9448 -2.2155
H -1.1771 2.0721 -1.1643
C -1.0994 -2.2936 -0.8097
O -2.8340 1.9988 -2.3069
S -3.6053 0.8864 -3.2906
H 3.6175 -1.0106 0.5399
C 1.6234 -1.0376 -0.1859
H 1.9956 -1.1654 -1.2064
C 0.9157 1.7856 1.8169
H -2.4457 -1.2036 -3.1447
H 1.6275 -1.0576 2.4089
H 2.9732 0.5864 0.2840
H -0.2499 -2.9732 -0.8036
C -1.9161 0.0133 -1.4081

Rotational constants (GHz): 1.125, 0.275, 0.245

### C=C[C@@H](NC(C)=O)OC#N, C6H8N2O2

18
C6H8N2O2
H -1.4470 1.3748 -2.3048
O -0.0386 2.1375 -0.2897
C -1.0216 -0.6836 -2.2904
N 0.0155 -0.1800 0.3124
O -0.9065 0.1530 2.3567
C -0.7508 0.8185 -0.3135
C 1.1592 2.0565 -0.7557
H -0.6962 -1.5478 -1.7290
C -0.0590 -0.3826 1.6796
H -1.3022 -0.8356 -3.3214
C -1.0984 0.5230 -1.7366
N 2.2440 1.9622 -1.1604
H 0.5312 -1.9130 3.0207
C 0.9846 -1.3086 2.2415
H 0.8002 -0.5570 -0.1931
H 1.4316 -1.9491 1.4848
H -1.6150 1.0342 0.3068
H 1.7691 -0.7025 2.6922

Rotational constants (GHz): 1.672, 1.013, 0.827

### CC(C)(CCCO)c1ccc(N)nc1, C11H18N2O

32
C11H18N2O
H -0.2172 -1.5035 -2.1457
H -4.4934 -0.6904 -2.4349
H 3.0734 -0.7557 -0.9778
C 0.9042 -0.9712 3.1358
C -0.2507 0.2097 -0.8493
C 1.2398 0.2808 -0.5513
O -0.0439 0.0043 3.5503
C 2.0193 -0.8331 -1.2474
H -3.1795 1.7733 -0.1048
C -2.4874 1.0679 -0.5441
C -0.8280 -0.7501 -1.6678
H -0.9044 -0.2683 3.2249
H 1.6447 1.7271 -2.1210
N -2.1385 -0.8397 -1.9451
C -1.1362 1.1405 -0.2856
H 0.9623 1.0375 1.4514
H -0.0007 -1.3613 1.2404
H 1.8579 -0.6401 3.5461
C 1.7868 1.6249 -1.0449
C 1.4662 0.1978 0.9695
C -2.9528 0.0484 -1.3888
H 2.5357 0.3265 1.1630
H 1.2866 2.4608 -0.5560
H 1.6549 -1.9219 1.3782
C 0.9887 -1.0920 1.6244
H -0.7659 1.9210 0.3661
N -4.3059 -0.1089 -1.6353
H 0.6699 -1.9425 3.5795
H 2.8538 1.6995 -0.8293
H -4.8556 0.7319 -1.6088
H 1.6708 -1.8243 -0.9596
H 1.9451 -0.7488 -2.3319

Rotational constants (GHz): 0.893, 0.457, 0.366